Computed conformers of O=C(O)[C@H]1CCC[C@H]2C[C@H]21 (gas phase, atoms numbered as in the SMILES, hydrogens last, machine-learned potential, ±0.1 kcal/mol)

| conformer | shape | energy above the lowest (kcal/mol) |
| --- | --- | --- |
| 1 | O1-C2-O3-H11 -1°; O1-C2-C4-C5 -14° | 0.00 |
| 2 | O1-C2-O3-H11 -1°; O1-C2-C4-C5 -17° | 0.05 |
| 3 | O1-C2-O3-H11 1°; O1-C2-C4-C5 142° | 1.04 |
| 4 | O1-C2-O3-H11 0°; O1-C2-C4-C5 -127° | 2.41 |
| 5 | O1-C2-O3-H11 180°; O1-C2-C4-C5 72° | 3.47 |